Calculated enthalpies of isomers (isolated molecules, 298.15 K):

**C19H24N2O2S (±0.3 kcal/mol)**

isomer: relative enthalpy (kcal/mol)
COc1cccc2c1[C@H](CN)[C@@H](CSc1ccccc1CO)[C@@H]2N: 2.1
COc1cccc2c1[C@H](CN)[C@H](CSc1ccccc1CO)[C@@H]2N: 1.7
COc1cccc2c1[C@H](CN)[C@@H](CSc1ccccc1CO)[C@H]2N: 1.0
COc1cccc2c1[C@H](CN)[C@H](CSc1ccccc1CO)[C@H]2N: 0.0

**C5H11NO3 (±0.4 kcal/mol)**

COCC(=O)N(C)CO: 13.8
COCN(C)C(=O)CO: 12.0
COCNC(=O)CCO: 4.5
CN(CCO)C(=O)CO: 4.5
CN(CO)C(=O)CCO: 0.0

**C7H10BrNO (±0.2 kcal/mol)**

NC(=O)[C@H]1CCC=C[C@H]1Br: 0.9
NC(=O)[C@H]1CCC=C[C@@H]1Br: 0.0

**C7H5F2N5S (±0.2 kcal/mol)**

FC(F)c1cnnn1/C=N\c1ccsn1: 7.1
FC(F)c1cnnn1/C=N/c1ccsn1: 0.0

**C12H12OS (±0.2 kcal/mol)**

C=C/C=C(\C(=O)S)c1ccc(C)cc1: 1.8
C=C/C=C(/C(=O)S)c1ccc(C)cc1: 0.0

**C12H19F3O6S (±0.3 kcal/mol)**

CS(=O)(=O)[C@H]1CCO[C@]2(CCO)COC[C@H]2[C@H]1OC(F)(F)F: 8.9
CS(=O)(=O)[C@H]1CCO[C@]2(CCO)COC[C@H]2[C@@H]1OC(F)(F)F: 5.4
CS(=O)(=O)[C@H]1CCO[C@]2(CCO)COC[C@@H]2[C@@H]1OC(F)(F)F: 1.8
CS(=O)(=O)[C@H]1CCO[C@]2(CCO)COC[C@@H]2[C@H]1OC(F)(F)F: 0.0